# Calculated conformers (isolated molecules, atoms numbered as in the SMILES, hydrogens last, ±0.4 kJ/mol)

## O=C(Nc1ccncc1)[C@H]1CCC[C@H]2[C@@H](Cl)C[C@@H](F)OC[C@]21Cl

| conformer | shape | ΔE (kJ/mol) |
| --- | --- | --- |
| 1 | O1-C2-N3-C4 -5°; C2-N3-C4-C5 -170°; O1-C2-C10-C11 -39°; C2 on C10 equatorial; C15 on C14 equatorial; C21 on C22 axial; Cl23 on C22 equatorial | 0.00 |
| 2 | O1-C2-N3-C4 -4°; C2-N3-C4-C5 -172°; O1-C2-C10-C11 -41°; C2 on C10 equatorial; C15 on C14 equatorial; C21 on C22 axial; Cl23 on C22 equatorial | 0.00 |
| 3 | O1-C2-N3-C4 2°; C2-N3-C4-C5 180°; O1-C2-C10-C11 -70° | 24.02 |
| 4 | O1-C2-N3-C4 3°; C2-N3-C4-C5 -8°; O1-C2-C10-C11 -78° | 24.25 |

## CP(C)/C=C/OCc1ccc(C#N)cc1

| conformer | shape | ΔE (kJ/mol) |
| --- | --- | --- |
| 1 | C1-P2-C4-C5 128°; C4-C5-O6-C7 -2°; C5-O6-C7-C8 73°; O6-C7-C8-C9 -158° | 0.00 |
| 2 | C1-P2-C4-C5 131°; C4-C5-O6-C7 1°; C5-O6-C7-C8 -73°; O6-C7-C8-C9 -30° | 0.02 |
| 3 | C1-P2-C4-C5 131°; C4-C5-O6-C7 174°; C5-O6-C7-C8 176°; O6-C7-C8-C9 -96° | 12.08 |